Molecules relaxed and distorted, computed positions (bohr). Atoms in the order of the SMILES, hydrogens last

## C=CC[C@H](CCO)c1ccccc1

Relaxed:
29
positions
C -6.970 -3.078 1.089
C -4.495 -3.529 1.043
C -2.661 -2.305 -0.727
C -0.546 -0.877 0.662
C -1.611 1.352 2.165
C 0.366 2.710 3.718
O 1.404 0.940 5.463
C 1.494 -0.043 -1.147
C 3.973 -0.883 -0.846
C 5.871 -0.123 -2.502
C 5.314 1.502 -4.487
C 2.849 2.360 -4.804
C 0.960 1.593 -3.148
H -7.830 -1.749 -0.209
H -8.202 -4.027 2.413
H -3.702 -4.865 2.382
H -1.784 -3.753 -1.912
H -3.670 -1.019 -1.991
H 0.316 -2.180 2.013
H -2.476 2.712 0.871
H -3.102 0.675 3.420
H -0.504 4.290 4.725
H 1.847 3.460 2.487
H 2.723 1.762 6.390
H 4.416 -2.134 0.709
H 7.780 -0.799 -2.237
H 6.785 2.095 -5.776
H 2.399 3.628 -6.343
H -0.948 2.279 -3.421

0.0456 hartree higher:
29
positions
C -6.970 -3.078 1.089
C -4.654 -3.261 0.776
C -2.661 -2.305 -0.727
C -0.546 -0.877 0.662
C -1.611 1.352 2.165
C 0.366 2.710 3.718
O 1.404 0.940 5.463
C 1.494 -0.043 -1.147
C 3.973 -0.883 -0.846
C 5.871 -0.123 -2.502
C 5.314 1.502 -4.487
C 2.849 2.360 -4.804
C 0.960 1.593 -3.148
H -7.830 -1.749 -0.209
H -8.202 -4.027 2.413
H -3.702 -4.865 2.382
H -1.784 -3.753 -1.912
H -3.670 -1.019 -1.991
H 0.316 -2.180 2.013
H -2.476 2.712 0.871
H -3.102 0.675 3.420
H -0.504 4.290 4.725
H 1.847 3.460 2.487
H 2.723 1.762 6.390
H 4.416 -2.134 0.709
H 7.780 -0.799 -2.237
H 6.785 2.095 -5.776
H 2.399 3.628 -6.343
H -0.948 2.279 -3.421

## C=CC(=O)OCc1ccc(OC)cc1

Relaxed:
26
positions
C 5.050 7.414 -2.027
C 5.230 5.434 -0.484
C 2.974 4.507 0.890
O 0.882 5.398 0.739
O 3.581 2.526 2.359
C 1.508 1.411 3.755
C 0.138 -0.525 2.214
C -2.009 0.102 0.838
C -3.272 -1.696 -0.614
C -2.365 -4.164 -0.694
O -3.443 -6.064 -2.040
C -5.624 -5.457 -3.461
C -0.207 -4.818 0.678
C 1.019 -3.012 2.111
H 3.254 8.351 -2.280
H 6.675 8.117 -3.041
H 6.983 4.438 -0.171
H 2.415 0.547 5.382
H 0.249 2.912 4.369
H -2.694 2.026 0.879
H -4.937 -1.152 -1.655
H -5.217 -4.006 -4.869
H -6.183 -7.189 -4.405
H -7.155 -4.815 -2.239
H 0.460 -6.746 0.593
H 2.687 -3.534 3.176

0.0159 hartree higher:
26
positions
C 5.068 7.394 -2.008
C 5.233 5.355 -0.473
C 2.950 4.462 0.935
O 0.897 5.370 0.702
O 3.517 2.528 2.376
C 1.457 1.426 3.747
C 0.130 -0.518 2.139
C -2.013 0.041 0.847
C -3.260 -1.660 -0.661
C -2.395 -4.213 -0.709
O -3.446 -6.061 -2.087
C -5.579 -5.488 -3.485
C -0.197 -4.854 0.631
C 0.993 -3.003 2.073
H 3.305 8.376 -2.308
H 6.720 8.141 -3.065
H 6.955 4.472 -0.193
H 2.450 0.636 5.318
H 0.323 2.887 4.372
H -2.667 2.044 0.899
H -4.902 -1.121 -1.674
H -5.187 -3.990 -4.898
H -6.191 -7.153 -4.343
H -7.188 -4.776 -2.268
H 0.432 -6.743 0.559
H 2.669 -3.528 3.149